# Conformers (computed, isolated molecules, atoms numbered as in the SMILES, hydrogens last, machine-learned potential, ±0.004 eV)

## c1cnc2c(n1)CCCC[C@@H]2SC[C@H]1CCOC1

conformer,shape,energy above the lowest (eV)
1,C10-C11-S12-C13 143°; C11-S12-C13-C14 62°; S12-C13-C14-C15 56°,0.000
2,C10-C11-S12-C13 167°; C11-S12-C13-C14 -162°; S12-C13-C14-C15 -50°,0.072
3,C10-C11-S12-C13 169°; C11-S12-C13-C14 -82°; S12-C13-C14-C15 -46°,0.083
4,C10-C11-S12-C13 -180°; C11-S12-C13-C14 -51°; S12-C13-C14-C15 -173°,0.122
5,C10-C11-S12-C13 168°; C11-S12-C13-C14 -64°; S12-C13-C14-C15 -175°,0.122

## c1cnc2c(n1)CCN[C@@H]1CN[C@@H]21

conformer,shape,energy above the lowest (eV)
1,differs in other angles,0.000
2,differs in other angles,0.178

## c1cnc2c(n1)CCN[C@@H]1CN[C@H]21

conformer,shape,energy above the lowest (eV)
1,differs in other angles,0.000
2,differs in other angles,0.125
3,differs in other angles,0.265
4,differs in other angles,0.325